## Calculated heats of reaction (gas phase, 298.15 K, ±0.02 to 0.05 eV)

reaction	heat of reaction (eV)
CCCCCCCC(F)(F)F + ClCl (chlorine) = CCCCCC(Cl)CC(F)(F)F + Cl (hydrogen chloride)	-1.240
CCCCCCCC(F)(F)F + C (methane) = CCC(F)(F)F + CCCCCC (hexane)	0.089
CCCCCCCC(F)(F)F + ClCl (chlorine) = CC(Cl)CCCCCC(F)(F)F + Cl (hydrogen chloride)	-1.413
CCCCCCCC(F)(F)F + C (methane) = CC(F)(F)F + CCCCCCC	0.079
CCCOCC=O + [H][H] (hydrogen) = CCCOCCO	-0.886
CCCOCC=O + OO (hydrogen peroxide) = CCCOCC(=O)O + O (water)	-3.815
CCCOCC=O + ClCl (chlorine) = CCCOC(Cl)C=O + Cl (hydrogen chloride)	-1.383
CCCOCC=O + C#N (hydrogen cyanide) = CCCOCC(O)C#N	-0.692
CCCOCC=O + ClCl (chlorine) = CCC(Cl)OCC=O + Cl (hydrogen chloride)	-1.499
CCCOCC=O + NO (hydroxylamine) = CCCOCC=NO + O (water)	-0.580
CCCOCC=O + CO (methanol) = CCCOCC(O)OC	-0.603
CCCOCC=O + C (methane) = CCC (propane) + COCC=O	0.254
O=CN1CCC(CO)CC1 = O=CC1CCN(C=O)CC1 + [H][H] (hydrogen)	0.768
O=CN1CCC(CO)CC1 + ClCl (chlorine) = O=CN1CCC(CO)C(Cl)C1 + Cl (hydrogen chloride)	-1.338
O=CN1CCC(CO)CC1 + OO (hydrogen peroxide) = O=C(O)N1CCC(CO)CC1 + O (water)	-3.551
O=CN1CCC(CO)CC1 + C (methane) = CC1CCN(C=O)CC1 + CO (methanol)	0.234
O=CN1CCC(CO)CC1 = C=C1CCN(C=O)CC1 + O (water)	0.316
O=CN1CCC(CO)CC1 + ClCl (chlorine) = O=CN1CCC(CO)CC1Cl + Cl (hydrogen chloride)	-1.397
CS(=O)C=CC(=O)OCc1ccc(C#N)cc1 + BrBr (bromine) = CS(=O)C(Br)C(Br)C(=O)OCc1ccc(C#N)cc1	-0.987
CS(=O)C=CC(=O)OCc1ccc(C#N)cc1 + ClCl (chlorine) = N#Cc1ccc(COC(=O)C=CS(=O)CCl)cc1 + Cl (hydrogen chloride)	-1.049
CS(=O)C=CC(=O)OCc1ccc(C#N)cc1 + [H][H] (hydrogen) = CS(=O)CCC(=O)OCc1ccc(C#N)cc1	-1.323
CS(=O)C=CC(=O)OCc1ccc(C#N)cc1 + Br (hydrogen bromide) = CS(=O)C(Br)CC(=O)OCc1ccc(C#N)cc1	-0.681
CS(=O)C=CC(=O)OCc1ccc(C#N)cc1 + ClCl (chlorine) = CS(=O)C=CC(=O)OC(Cl)c1ccc(C#N)cc1 + Cl (hydrogen chloride)	-1.224
CS(=O)C=CC(=O)OCc1ccc(C#N)cc1 + C (methane) = C#N (hydrogen cyanide) + Cc1ccc(COC(=O)C=CS(C)=O)cc1	0.369
CS(=O)C=CC(=O)OCc1ccc(C#N)cc1 + O[N+](=O)[O-] (nitric acid) = CS(=O)C=CC(=O)OCc1ccc(C#N)c([N+](=O)[O-])c1 + O (water)	-1.001
CS(=O)C=CC(=O)OCc1ccc(C#N)cc1 + O (water) = CS(=O)C(O)CC(=O)OCc1ccc(C#N)cc1	-0.604